Effects of one substituent (computed, isolated molecules, 298.15 K, ±2 kJ/mol):

Bond dissociation enthalpy:

{"substituent": "methyl", "molecule": "CSCOC(=O)c1cccc(C)c1", "product": "CSCOC(=O)c1[c]c(C)ccc1 + [H]", "bond_dissociation_enthalpy_kj_per_mol": 477}
{"substituent": "methylsulfonyl", "molecule": "CSCOC(=O)c1cccc(S(C)(=O)=O)c1", "product": "CSCOC(=O)c1[c]c(S(C)(=O)=O)ccc1 + [H]", "bond_dissociation_enthalpy_kj_per_mol": 482}
{"substituent": "acetamido", "molecule": "CSCOC(=O)c1cccc(NC(C)=O)c1", "product": "CSCOC(=O)c1[c]c(NC(C)=O)ccc1 + [H]", "bond_dissociation_enthalpy_kj_per_mol": 476}
{"substituent": "trifluoromethyl", "molecule": "CSCOC(=O)c1cccc(C(F)(F)F)c1", "product": "CSCOC(=O)c1[c]c(C(F)(F)F)ccc1 + [H]", "bond_dissociation_enthalpy_kj_per_mol": 481}
{"substituent": "formyl", "molecule": "CSCOC(=O)c1cccc(C=O)c1", "product": "CSCOC(=O)c1[c]c(C=O)ccc1 + [H]", "bond_dissociation_enthalpy_kj_per_mol": 481}
{"substituent": "methoxycarbonyl", "molecule": "COC(=O)c1cccc(C(=O)OCSC)c1", "product": "COC(=O)c1[c]c(C(=O)OCSC)ccc1 + [H]", "bond_dissociation_enthalpy_kj_per_mol": 483}
{"substituent": "hydroxy", "molecule": "CSCOC(=O)c1cccc(O)c1", "product": "CSCOC(=O)c1[c]c(O)ccc1 + [H]", "bond_dissociation_enthalpy_kj_per_mol": 482}
{"substituent": "chloro", "molecule": "CSCOC(=O)c1cccc(Cl)c1", "product": "CSCOC(=O)c1[c]c(Cl)ccc1 + [H]", "bond_dissociation_enthalpy_kj_per_mol": 484}
{"substituent": "acetoxy", "molecule": "CSCOC(=O)c1cccc(OC(C)=O)c1", "product": "CSCOC(=O)c1[c]c(OC(C)=O)ccc1 + [H]", "bond_dissociation_enthalpy_kj_per_mol": 479}
{"substituent": "methylthio", "molecule": "CSCOC(=O)c1cccc(SC)c1", "product": "CSCOC(=O)c1[c]c(SC)ccc1 + [H]", "bond_dissociation_enthalpy_kj_per_mol": 474}
{"substituent": "phenyl", "molecule": "CSCOC(=O)c1cccc(-c2ccccc2)c1", "product": "CSCOC(=O)c1[c]c(-c2ccccc2)ccc1 + [H]", "bond_dissociation_enthalpy_kj_per_mol": 474}
{"substituent": "isopropyl", "molecule": "CSCOC(=O)c1cccc(C(C)C)c1", "product": "CSCOC(=O)c1[c]c(C(C)C)ccc1 + [H]", "bond_dissociation_enthalpy_kj_per_mol": 471}

{"substituent": "2-thienyl", "molecule": "NC(C(=O)NCOc1ccccc1)c1cccs1", "product": "NC([C]=O)c1cccs1 + [NH]COc1ccccc1", "bond_dissociation_enthalpy_kj_per_mol": 420}
{"substituent": "cyanomethyl", "molecule": "N#CCC(N)C(=O)NCOc1ccccc1", "product": "N#CCC(N)[C]=O + [NH]COc1ccccc1", "bond_dissociation_enthalpy_kj_per_mol": 420}
{"substituent": "trimethylsilyl", "molecule": "C[Si](C)(C)C(N)C(=O)NCOc1ccccc1", "product": "C[Si](C)(C)C(N)[C]=O + [NH]COc1ccccc1", "bond_dissociation_enthalpy_kj_per_mol": 417}
{"substituent": "carbamoyl", "molecule": "NC(=O)C(N)C(=O)NCOc1ccccc1", "product": "NC(=O)C(N)[C]=O + [NH]COc1ccccc1", "bond_dissociation_enthalpy_kj_per_mol": 438}
{"substituent": "methoxycarbonyl", "molecule": "COC(=O)C(N)C(=O)NCOc1ccccc1", "product": "COC(=O)C(N)[C]=O + [NH]COc1ccccc1", "bond_dissociation_enthalpy_kj_per_mol": 418}
{"substituent": "H", "molecule": "NCC(=O)NCOc1ccccc1", "product": "NC[C]=O + [NH]COc1ccccc1", "bond_dissociation_enthalpy_kj_per_mol": 412}
{"substituent": "2-hydroxyethyl", "molecule": "NC(CCO)C(=O)NCOc1ccccc1", "product": "NC([C]=O)CCO + [NH]COc1ccccc1", "bond_dissociation_enthalpy_kj_per_mol": 410}
{"substituent": "cyclopropyl", "molecule": "NC(C(=O)NCOc1ccccc1)C1CC1", "product": "NC([C]=O)C1CC1 + [NH]COc1ccccc1", "bond_dissociation_enthalpy_kj_per_mol": 413}

Deprotonation enthalpy:

{"substituent": "fluoro", "molecule": "O=C1CC(S)CN1F", "product": "O=C1[CH-]C(S)CN1F", "deprotonation_enthalpy_kj_per_mol": 1465}
{"substituent": "amino", "molecule": "NN1CC(S)CC1=O", "product": "NN1CC(S)[CH-]C1=O", "deprotonation_enthalpy_kj_per_mol": 1508}
{"substituent": "dimethylamino", "molecule": "CN(C)N1CC(S)CC1=O", "product": "CN(C)N1CC(S)[CH-]C1=O", "deprotonation_enthalpy_kj_per_mol": 1510}
{"substituent": "methylthio", "molecule": "CSN1CC(S)CC1=O", "product": "CSN1CC(S)[CH-]C1=O", "deprotonation_enthalpy_kj_per_mol": 1495}
{"substituent": "formyl", "molecule": "O=CN1CC(S)CC1=O", "product": "O=CN1CC(S)[CH-]C1=O", "deprotonation_enthalpy_kj_per_mol": 1451}
{"substituent": "mercapto", "molecule": "O=C1CC(S)CN1S", "product": "O=C1[CH-]C(S)CN1S", "deprotonation_enthalpy_kj_per_mol": 1494}
{"substituent": "carboxy", "molecule": "O=C(O)N1CC(S)CC1=O", "product": "O=C(O)N1CC(S)[CH-]C1=O", "deprotonation_enthalpy_kj_per_mol": 1421}
{"substituent": "carbamoyl", "molecule": "NC(=O)N1CC(S)CC1=O", "product": "NC(=O)N1CC(S)[CH-]C1=O", "deprotonation_enthalpy_kj_per_mol": 1463}
{"substituent": "acetoxy", "molecule": "CC(=O)ON1CC(S)CC1=O", "product": "CC(=O)ON1CC(S)[CH-]C1=O", "deprotonation_enthalpy_kj_per_mol": 1459}
{"substituent": "tert-butyl", "molecule": "CC(C)(C)N1CC(S)CC1=O", "product": "CC(C)(C)N1CC(S)[CH-]C1=O", "deprotonation_enthalpy_kj_per_mol": 1520}
{"substituent": "ethyl", "molecule": "CCN1CC(S)CC1=O", "product": "CCN1CC(S)[CH-]C1=O", "deprotonation_enthalpy_kj_per_mol": 1526}
{"substituent": "acetyl", "molecule": "CC(=O)N1CC(S)CC1=O", "product": "CC(=O)N1CC(S)[CH-]C1=O", "deprotonation_enthalpy_kj_per_mol": 1464}